## Bonds broken and formed (calculated, isolated molecules, 298.15 K, bond dissociation enthalpies in kJ/mol, ±3 kJ/mol)

C#Cc1cccc(NC(=O)CS)c1 + F → O=C(CS)Nc1cccc(F)c1 + C#C: ΔH 67.5 kJ/mol
  broken: C-C in C#Cc1cccc(NC(=O)CS)c1 583.9, F-H in F 570.3
  formed: C-F in O=C(CS)Nc1cccc(F)c1 529.5, C-H in C#C 557.2

C#Cc1cccc(NC(=O)Cc2ccccc2)c1 + BrBr → O=C(Cc1ccccc1)Nc1cccc(Br)c1 + C#CBr: ΔH 34.8 kJ/mol
  broken: C-C in C#Cc1cccc(NC(=O)Cc2ccccc2)c1 584.2, Br-Br in BrBr 192.5
  formed: C-Br in O=C(Cc1ccccc1)Nc1cccc(Br)c1 343.3, C-Br in C#CBr 398.6